**Geometry and vibrations, computed (gas phase, Å, at the energy minimum)**

**C=C[C@H](OC(=O)CC1CC1)C(N)=O, C9H13NO3**

26
C=C[C@H](OC(=O)CC1CC1)C(N)=O C9H13NO3
C 3.2644 -1.1457 0.0166
C 2.5844 -0.3716 -0.8249
C 1.6982 0.7243 -0.3475
O 0.3362 0.3569 -0.6926
C -0.6351 0.7799 0.1308
O -0.4501 1.5307 1.0610
C -1.9578 0.1681 -0.2375
C -1.9611 -1.3107 0.0688
C -2.1510 -1.7484 1.4926
C -3.2464 -1.9626 0.4826
C 2.0208 2.0598 -1.0322
N 1.4790 3.1362 -0.4177
O 2.7090 2.1209 -2.0311
H 3.1993 -1.0054 1.0875
H 3.9094 -1.9336 -0.3432
H 2.6598 -0.4966 -1.8958
H 1.7553 0.8357 0.7346
H -2.1438 0.3376 -1.2985
H -2.7246 0.6768 0.3431
H -1.2856 -1.9008 -0.5336
H -2.2951 -0.9736 2.2318
H -1.6026 -2.6110 1.8369
H -4.1224 -1.3349 0.5546
H -3.4348 -2.9695 0.1442
H 0.8255 3.0083 0.3369
H 1.5693 4.0291 -0.8674

Harmonic vibrations (cm^-1): 22, 36, 50, 66, 82, 117, 134, 190, 241, 285, 306, 314, 369, 393, 412, 457, 476, 587, 629, 653, 690, 721, 776, 783, 823, 850, 891, 910, 935, 958, 976, 1000, 1012, 1017, 1029, 1054, 1081, 1121, 1130, 1146, 1203, 1212, 1223, 1253, 1276, 1295, 1317, 1328, 1360, 1414, 1420, 1473, 1474, 1480, 1520, 1628, 1701, 1768, 1776, 3062, 3094, 3125, 3145, 3148, 3150, 3182, 3200, 3232, 3243, 3245, 3562, 3711
Zero-point energy: 561.9 kJ/mol
Entropy at 298.15 K (vibrations below 60 cm^-1 counted as 60): 492.5 J/(mol K)
Rotational constants (GHz): 1.358, 0.447, 0.379

**C=C[C@H](OC(=O)CC1CC1)C1CC1, C11H16O2**

29
C=C[C@H](OC(=O)CC1CC1)C1CC1 C11H16O2
C 3.3627 -0.5209 0.4622
C 2.9114 0.2613 -0.5148
C 1.4754 0.4388 -0.8988
O 0.6716 -0.4153 -0.0636
C -0.5226 0.0661 0.3303
O -0.9379 1.1634 0.0610
C -1.2616 -0.9702 1.1393
C -2.5159 -0.4349 1.7628
C -2.4360 0.2395 3.0986
C -3.0701 -1.1210 2.9773
C 1.2433 0.1042 -2.3450
C 1.4574 1.1910 -3.3607
C 0.0670 0.7070 -3.0577
H 4.4210 -0.5952 0.6639
H 2.6872 -1.0997 1.0739
H 3.6054 0.8287 -1.1239
H 1.1656 1.4713 -0.7233
H -1.4725 -1.8076 0.4697
H -0.5816 -1.3565 1.9009
H -3.2320 -0.0238 1.0664
H -3.0792 1.0866 3.2766
H -1.4645 0.3001 3.5674
H -4.1420 -1.1914 3.0773
H -2.5219 -1.9662 3.3675
H 1.5374 -0.8979 -2.6262
H 1.7361 2.1674 -2.9910
H 1.9000 0.9200 -4.3061
H -0.5773 1.3524 -2.4810
H -0.4265 0.1026 -3.8029

Harmonic vibrations (cm^-1): 21, 41, 65, 73, 90, 99, 114, 178, 214, 269, 296, 328, 358, 382, 394, 500, 587, 592, 654, 712, 777, 785, 816, 838, 854, 886, 906, 921, 940, 946, 952, 974, 997, 1017, 1027, 1042, 1053, 1056, 1076, 1085, 1135, 1137, 1139, 1160, 1197, 1201, 1206, 1212, 1224, 1235, 1273, 1309, 1321, 1350, 1376, 1432, 1443, 1453, 1463, 1477, 1477, 1519, 1523, 1697, 1794, 3042, 3059, 3085, 3143, 3145, 3148, 3154, 3157, 3169, 3169, 3184, 3230, 3234, 3243, 3250, 3254
Zero-point energy: 654.0 kJ/mol
Entropy at 298.15 K (vibrations below 60 cm^-1 counted as 60): 494.0 J/(mol K)
Rotational constants (GHz): 1.434, 0.407, 0.344

**C=C[C@H](OC(=O)CC1CC1)[C@H]1CO1, C10H14O3**

27
C=C[C@H](OC(=O)CC1CC1)[C@H]1CO1 C10H14O3
C -0.8022 2.4685 2.4768
C -0.9046 1.1697 2.7445
C -0.3572 0.0644 1.8997
O 0.2422 0.6254 0.7244
C 1.2207 -0.1033 0.1457
O 1.6391 -1.1408 0.5901
C 1.6746 0.5431 -1.1345
C 0.5823 0.4809 -2.1754
C 0.9594 0.3305 -3.6190
C 0.3333 -0.8219 -2.8797
C -1.4550 -0.8823 1.4821
C -1.2222 -2.3214 1.4229
O -1.9257 -1.7298 2.5258
H -0.2848 2.8232 1.5982
H -1.2365 3.2009 3.1408
H -1.4296 0.8262 3.6276
H 0.3929 -0.5036 2.4520
H 2.5550 0.0025 -1.4760
H 1.9505 1.5794 -0.9366
H -0.2864 1.0864 -1.9602
H 0.3623 0.8451 -4.3555
H 2.0113 0.2609 -3.8532
H 0.9697 -1.6547 -2.6177
H -0.6854 -1.0834 -3.1199
H -2.2327 -0.4398 0.8680
H -0.2349 -2.6951 1.6557
H -1.8364 -2.9308 0.7735

Harmonic vibrations (cm^-1): 20, 34, 68, 75, 87, 101, 129, 182, 213, 286, 297, 338, 366, 384, 408, 496, 589, 648, 658, 734, 782, 822, 848, 857, 881, 906, 919, 941, 950, 972, 1008, 1021, 1027, 1043, 1053, 1080, 1096, 1126, 1144, 1149, 1151, 1167, 1190, 1203, 1223, 1252, 1279, 1289, 1297, 1320, 1330, 1368, 1420, 1452, 1460, 1474, 1480, 1520, 1535, 1699, 1796, 3061, 3075, 3124, 3125, 3137, 3144, 3149, 3160, 3176, 3180, 3228, 3231, 3244, 3255
Zero-point energy: 591.7 kJ/mol
Entropy at 298.15 K (vibrations below 60 cm^-1 counted as 60): 488.5 J/(mol K)
Rotational constants (GHz): 1.175, 0.493, 0.417

**C=C[C@H](OC(=O)CC1CC1)[C@@H]1CO1, C10H14O3**

27
C=C[C@H](OC(=O)CC1CC1)[C@@H]1CO1 C10H14O3
C -0.9730 -2.1054 0.2044
C 0.3460 -2.2695 0.1697
C 1.3387 -1.1820 -0.1167
O 0.7014 0.0947 -0.2349
C 0.5323 0.7801 0.9176
O 0.8948 0.3804 1.9920
C -0.1681 2.0871 0.6580
C -1.5114 1.8889 0.0004
C -2.6152 2.8572 0.3048
C -2.6731 1.4542 0.8483
C 2.0335 -1.4256 -1.4238
C 3.2633 -2.2118 -1.4657
O 3.2952 -0.7885 -1.5932
H -1.6275 -2.9395 0.4092
H -1.4251 -1.1367 0.0435
H 0.7803 -3.2477 0.3398
H 2.0822 -1.1311 0.6802
H -0.2824 2.5857 1.6184
H 0.4745 2.7005 0.0241
H -1.4745 1.4964 -1.0055
H -3.2938 3.1200 -0.4914
H -2.3991 3.6539 1.0011
H -3.3940 0.7760 0.4185
H -2.4911 1.3174 1.9046
H 1.3937 -1.4013 -2.2990
H 3.6780 -2.5938 -0.5407
H 3.5144 -2.7596 -2.3639

Harmonic vibrations (cm^-1): 21, 46, 56, 77, 86, 92, 121, 183, 202, 294, 303, 350, 362, 384, 419, 496, 587, 624, 679, 730, 782, 823, 847, 859, 883, 899, 927, 951, 956, 974, 977, 1011, 1017, 1026, 1052, 1080, 1099, 1128, 1143, 1149, 1163, 1165, 1202, 1203, 1224, 1254, 1276, 1285, 1291, 1320, 1334, 1380, 1422, 1452, 1455, 1472, 1478, 1520, 1536, 1697, 1803, 3056, 3076, 3113, 3121, 3142, 3146, 3149, 3154, 3166, 3181, 3209, 3230, 3243, 3249
Zero-point energy: 591.4 kJ/mol
Entropy at 298.15 K (vibrations below 60 cm^-1 counted as 60): 490.1 J/(mol K)
Rotational constants (GHz): 1.492, 0.431, 0.399